Conformers, computed (gas phase, atoms numbered as in the SMILES, hydrogens last, ±0.4 kJ/mol)

CC#C/C=N/OC(=O)CC(C)=O:

conformer: shape | ΔE (kJ/mol)
- 1: C4-N5-O6-C7 176°; N5-O6-C7-O8 179°; O6-C7-C9-C10 -64°; C7-C9-C10-C11 153° | 0.00
- 2: C4-N5-O6-C7 -178°; N5-O6-C7-O8 -175°; O6-C7-C9-C10 -70°; C7-C9-C10-C11 -27° | 2.84
- 3: C4-N5-O6-C7 180°; N5-O6-C7-O8 179°; O6-C7-C9-C10 -180°; C7-C9-C10-C11 -72° | 3.46
- 4: C4-N5-O6-C7 -177°; N5-O6-C7-O8 1°; O6-C7-C9-C10 -99°; C7-C9-C10-C11 -56° | 5.42
- 5: C4-N5-O6-C7 -175°; N5-O6-C7-O8 4°; O6-C7-C9-C10 -158°; C7-C9-C10-C11 -72° | 5.43

CC#C/C=N\OC(=O)CC(C)=O:

- 1: C4-N5-O6-C7 175°; N5-O6-C7-O8 179°; O6-C7-C9-C10 -65°; C7-C9-C10-C11 156° | 0.00
- 2: C4-N5-O6-C7 -179°; N5-O6-C7-O8 -176°; O6-C7-C9-C10 -68°; C7-C9-C10-C11 -28° | 0.92
- 3: C4-N5-O6-C7 -174°; N5-O6-C7-O8 1°; O6-C7-C9-C10 -54°; C7-C9-C10-C11 -53° | 1.03
- 4: C4-N5-O6-C7 -176°; N5-O6-C7-O8 0°; O6-C7-C9-C10 -64°; C7-C9-C10-C11 -44° | 1.34
- 5: C4-N5-O6-C7 -174°; N5-O6-C7-O8 1°; O6-C7-C9-C10 -55°; C7-C9-C10-C11 -51° | 1.51

CC#C/C=N/OC(=O)CC(N)=O:

- 1: C4-N5-O6-C7 -176°; N5-O6-C7-O8 3°; O6-C7-C9-C10 -144°; C7-C9-C10-N11 -34°; C9-C10-N11-H19 13°; hydrogen bond N11-H···O8 2.02 Å | 0.00
- 2: C4-N5-O6-C7 -178°; N5-O6-C7-O8 2°; O6-C7-C9-C10 -140°; C7-C9-C10-N11 -36°; C9-C10-N11-H19 13°; hydrogen bond N11-H···O8 2.03 Å | 0.01
- 3: C4-N5-O6-C7 -177°; N5-O6-C7-O8 1°; O6-C7-C9-C10 178°; C7-C9-C10-N11 3°; C9-C10-N11-H19 -179°; hydrogen bond N11-H···O8 1.96 Å | 1.06
- 4: C4-N5-O6-C7 -180°; N5-O6-C7-O8 -179°; O6-C7-C9-C10 177°; C7-C9-C10-N11 9°; C9-C10-N11-H19 -8°; hydrogen bond N11-H···O8 1.94 Å | 1.34

CC#C/C=N\OC(=O)CC(N)=O:

- 1: C4-N5-O6-C7 177°; N5-O6-C7-O8 -3°; O6-C7-C9-C10 146°; C7-C9-C10-N11 31°; C9-C10-N11-H19 -178°; hydrogen bond N11-H···O8 2.01 Å | 0.00
- 2: C4-N5-O6-C7 -175°; N5-O6-C7-O8 4°; O6-C7-C9-C10 -144°; C7-C9-C10-N11 -33°; C9-C10-N11-H19 177°; hydrogen bond N11-H···O8 2.01 Å | 0.01
- 3: C4-N5-O6-C7 -180°; N5-O6-C7-O8 -2°; O6-C7-C9-C10 143°; C7-C9-C10-N11 34°; C9-C10-N11-H19 -14°; hydrogen bond N11-H···O8 2.02 Å | 0.08
- 4: C4-N5-O6-C7 177°; N5-O6-C7-O8 -3°; O6-C7-C9-C10 151°; C7-C9-C10-N11 27°; C9-C10-N11-H19 -178°; hydrogen bond N11-H···O8 1.99 Å | 0.12
- 5: C4-N5-O6-C7 178°; N5-O6-C7-O8 178°; O6-C7-C9-C10 -175°; C7-C9-C10-N11 -15°; C9-C10-N11-H19 177°; hydrogen bond N11-H···O8 1.95 Å | 3.03

CC#C/C=N/OC(=O)CC1CCC1:

- 1: C4-N5-O6-C7 -179°; N5-O6-C7-O8 179°; O6-C7-C9-C10 -178°; C7-C9-C10-C11 70° | 0.00
- 2: C4-N5-O6-C7 179°; N5-O6-C7-O8 179°; O6-C7-C9-C10 -175°; C7-C9-C10-C11 71° | 0.06
- 3: C4-N5-O6-C7 178°; N5-O6-C7-O8 0°; O6-C7-C9-C10 -175°; C7-C9-C10-C11 175° | 1.67
- 4: C4-N5-O6-C7 180°; N5-O6-C7-O8 179°; O6-C7-C9-C10 -79°; C7-C9-C10-C11 -167° | 2.17
- 5: C4-N5-O6-C7 -179°; N5-O6-C7-O8 -2°; O6-C7-C9-C10 -76°; C7-C9-C10-C11 -168° | 3.62

CC#C/C=N\OC(=O)CC1CCC1:

- 1: C4-N5-O6-C7 -179°; N5-O6-C7-O8 179°; O6-C7-C9-C10 -179°; C7-C9-C10-C11 175° | 0.00
- 2: C4-N5-O6-C7 -179°; N5-O6-C7-O8 179°; O6-C7-C9-C10 -179°; C7-C9-C10-C11 174° | 0.07
- 3: C4-N5-O6-C7 -179°; N5-O6-C7-O8 0°; O6-C7-C9-C10 176°; C7-C9-C10-C11 -175° | 0.35
- 4: C4-N5-O6-C7 -174°; N5-O6-C7-O8 5°; O6-C7-C9-C10 -165°; C7-C9-C10-C11 175° | 0.41
- 5: C4-N5-O6-C7 173°; N5-O6-C7-O8 -3°; O6-C7-C9-C10 -180°; C7-C9-C10-C11 70° | 0.60